# Calculated conformers (isolated molecules, atoms numbered as in the SMILES, hydrogens last, ±0.4 kJ/mol)

## NN[C@H]1CCO[C@@H](OC[N+](=O)[O-])N1

{"conformer": "1", "shape": "H14-N1-N2-C3 -92°; N1-N2-C3-C4 62°; O6-C7-O8-C9 67°; C7-O8-C9-N10 94°; O8-C9-N10-O11 -176°; N2 on C3 equatorial; O8 on C7 equatorial", "energy_above_the_lowest_kj_per_mol": 0.0}
{"conformer": "2", "shape": "H14-N1-N2-C3 92°; N1-N2-C3-C4 -71°; O6-C7-O8-C9 -73°; C7-O8-C9-N10 -83°; O8-C9-N10-O11 6°; N2 on C3 equatorial; O8 on C7 equatorial", "energy_above_the_lowest_kj_per_mol": 4.4}
{"conformer": "3", "shape": "H14-N1-N2-C3 -91°; N1-N2-C3-C4 61°; O6-C7-O8-C9 -69°; C7-O8-C9-N10 -83°; O8-C9-N10-O11 -175°; N2 on C3 equatorial; O8 on C7 equatorial", "energy_above_the_lowest_kj_per_mol": 8.5}
{"conformer": "4", "shape": "H14-N1-N2-C3 92°; N1-N2-C3-C4 -71°; O6-C7-O8-C9 -59°; C7-O8-C9-N10 90°; O8-C9-N10-O11 -160°; N2 on C3 equatorial; O8 on C7 equatorial", "energy_above_the_lowest_kj_per_mol": 16.4}
{"conformer": "5", "shape": "H14-N1-N2-C3 89°; N1-N2-C3-C4 170°; O6-C7-O8-C9 -73°; C7-O8-C9-N10 -83°; O8-C9-N10-O11 -175°; N2 on C3 equatorial; O8 on C7 equatorial", "energy_above_the_lowest_kj_per_mol": 16.6}

## NN[C@H]1CCOC1

{"conformer": "1", "shape": "H8-N1-N2-C3 30°; N1-N2-C3-C4 80°", "energy_above_the_lowest_kj_per_mol": 0.0}
{"conformer": "2", "shape": "H8-N1-N2-C3 -155°; N1-N2-C3-C4 75°", "energy_above_the_lowest_kj_per_mol": 1.5}
{"conformer": "3", "shape": "H8-N1-N2-C3 151°; N1-N2-C3-C4 61°", "energy_above_the_lowest_kj_per_mol": 3.5}
{"conformer": "4", "shape": "H8-N1-N2-C3 -85°; N1-N2-C3-C4 75°", "energy_above_the_lowest_kj_per_mol": 6.1}
{"conformer": "5", "shape": "H8-N1-N2-C3 -87°; N1-N2-C3-C4 179°", "energy_above_the_lowest_kj_per_mol": 7.2}

## NN[C@H]1CCO[C@H]2CC[C@H](CSc3nnno3)C[C@@H]12

{"conformer": "1", "shape": "H20-N1-N2-C3 -154°; N1-N2-C3-C4 69°; C9-C10-C11-S12 68°; C10-C11-S12-C13 77°; C11-S12-C13-N14 4°", "energy_above_the_lowest_kj_per_mol": 0.0}
{"conformer": "2", "shape": "H20-N1-N2-C3 -150°; N1-N2-C3-C4 -180°; C9-C10-C11-S12 69°; C10-C11-S12-C13 178°; C11-S12-C13-N14 1°", "energy_above_the_lowest_kj_per_mol": 1.9}
{"conformer": "3", "shape": "H20-N1-N2-C3 -155°; N1-N2-C3-C4 69°; C9-C10-C11-S12 66°; C10-C11-S12-C13 -99°; C11-S12-C13-N14 -3°", "energy_above_the_lowest_kj_per_mol": 1.9}
{"conformer": "4", "shape": "H20-N1-N2-C3 -151°; N1-N2-C3-C4 -180°; C9-C10-C11-S12 68°; C10-C11-S12-C13 75°; C11-S12-C13-N14 -174°", "energy_above_the_lowest_kj_per_mol": 4.7}
{"conformer": "5", "shape": "H20-N1-N2-C3 -76°; N1-N2-C3-C4 -176°; C9-C10-C11-S12 177°; C10-C11-S12-C13 -180°; C11-S12-C13-N14 -1°", "energy_above_the_lowest_kj_per_mol": 11.0}

## NN[C@H]1CCO[C@H]2CC[C@@H](CSc3nnno3)C[C@H]12

{"conformer": "1", "shape": "H20-N1-N2-C3 31°; N1-N2-C3-C4 70°; C9-C10-C11-S12 -68°; C10-C11-S12-C13 -77°; C11-S12-C13-N14 -2°; N2 on C3 equatorial; C8 on C7 equatorial; C18 on C19 equatorial; O6 on C7 equatorial; C11 on C10 axial; C3 on C19 equatorial", "energy_above_the_lowest_kj_per_mol": 0.0}
{"conformer": "2", "shape": "H20-N1-N2-C3 -144°; N1-N2-C3-C4 160°; C9-C10-C11-S12 -159°; C10-C11-S12-C13 -98°; C11-S12-C13-N14 -1°; N2 on C3 equatorial; C8 on C7 equatorial; C18 on C19 equatorial; O6 on C7 equatorial; C11 on C10 axial; C3 on C19 equatorial", "energy_above_the_lowest_kj_per_mol": 3.9}
{"conformer": "3", "shape": "H20-N1-N2-C3 31°; N1-N2-C3-C4 -59°; C9-C10-C11-S12 -71°; C10-C11-S12-C13 102°; C11-S12-C13-N14 4°; N2 on C3 equatorial; C8 on C7 equatorial; C18 on C19 equatorial; O6 on C7 equatorial; C11 on C10 axial; C3 on C19 equatorial", "energy_above_the_lowest_kj_per_mol": 5.8}
{"conformer": "4", "shape": "H20-N1-N2-C3 -146°; N1-N2-C3-C4 152°; C9-C10-C11-S12 -175°; C10-C11-S12-C13 77°; C11-S12-C13-N14 3°; N2 on C3 equatorial; C8 on C7 equatorial; C18 on C19 equatorial; O6 on C7 equatorial; C11 on C10 axial; C3 on C19 equatorial", "energy_above_the_lowest_kj_per_mol": 9.0}
{"conformer": "5", "shape": "H20-N1-N2-C3 87°; N1-N2-C3-C4 -71°; C9-C10-C11-S12 -66°; C10-C11-S12-C13 -176°; C11-S12-C13-N14 178°; N2 on C3 equatorial; C8 on C7 equatorial; C18 on C19 equatorial; O6 on C7 equatorial; C11 on C10 axial; C3 on C19 equatorial", "energy_above_the_lowest_kj_per_mol": 14.0}

## NN[C@H]1CCO[C@H]2CC[C@@H](CSc3nnno3)C[C@@H]12

{"conformer": "1", "shape": "H20-N1-N2-C3 -87°; N1-N2-C3-C4 171°; C9-C10-C11-S12 -67°; C10-C11-S12-C13 -79°; C11-S12-C13-N14 -4°; N2 on C3 equatorial; C8 on C7 equatorial; C18 on C19 axial; O6 on C7 axial; C11 on C10 equatorial; C3 on C19 equatorial", "energy_above_the_lowest_kj_per_mol": 0.0}
{"conformer": "2", "shape": "H20-N1-N2-C3 87°; N1-N2-C3-C4 166°; C9-C10-C11-S12 64°; C10-C11-S12-C13 -98°; C11-S12-C13-N14 -3°; N2 on C3 equatorial; C8 on C7 equatorial; C18 on C19 axial; O6 on C7 axial; C11 on C10 equatorial; C3 on C19 equatorial", "energy_above_the_lowest_kj_per_mol": 3.2}
{"conformer": "3", "shape": "H20-N1-N2-C3 -87°; N1-N2-C3-C4 -178°; C9-C10-C11-S12 64°; C10-C11-S12-C13 -97°; C11-S12-C13-N14 -4°; N2 on C3 equatorial; C8 on C7 equatorial; C18 on C19 axial; O6 on C7 axial; C11 on C10 equatorial; C3 on C19 equatorial", "energy_above_the_lowest_kj_per_mol": 6.7}
{"conformer": "4", "shape": "H20-N1-N2-C3 90°; N1-N2-C3-C4 -43°; C9-C10-C11-S12 -173°; C10-C11-S12-C13 179°; C11-S12-C13-N14 0°; N2 on C3 equatorial; C8 on C7 equatorial; C18 on C19 axial; O6 on C7 axial; C11 on C10 equatorial; C3 on C19 equatorial", "energy_above_the_lowest_kj_per_mol": 15.0}

## NN[C@H]1CCOC[C@H](C(F)(F)F)C1

{"conformer": "1", "shape": "H14-N1-N2-C3 -89°; N1-N2-C3-C4 73°; C7-C8-C9-F10 171°", "energy_above_the_lowest_kj_per_mol": 0.0}
{"conformer": "2", "shape": "H14-N1-N2-C3 90°; N1-N2-C3-C4 165°; C7-C8-C9-F10 171°", "energy_above_the_lowest_kj_per_mol": 2.1}
{"conformer": "3", "shape": "H14-N1-N2-C3 -84°; N1-N2-C3-C4 170°; C7-C8-C9-F10 172°", "energy_above_the_lowest_kj_per_mol": 4.4}
{"conformer": "4", "shape": "H14-N1-N2-C3 -29°; N1-N2-C3-C4 163°; C7-C8-C9-F10 56°", "energy_above_the_lowest_kj_per_mol": 7.2}
{"conformer": "5", "shape": "H14-N1-N2-C3 153°; N1-N2-C3-C4 166°; C7-C8-C9-F10 175°", "energy_above_the_lowest_kj_per_mol": 8.7}